## Reaction enthalpies from bond strengths (computed, gas phase, 298.15 K, bond dissociation enthalpies in kJ/mol, from a machine-learned potential, ±2 kJ/mol)

CC(C)c1cnc(Br)nc1 + chlorine, ClCl -> CC(C)c1cnc(Br)nc1Cl + hydrogen chloride, Cl; broken C-H in CC(C)c1cnc(Br)nc1 445, Cl-Cl in chlorine, ClCl 242; formed C-Cl in CC(C)c1cnc(Br)nc1Cl 383, H-Cl in hydrogen chloride, Cl 431; ΔH 687 - 814 = -127 kJ/mol

CC(C)c1cnc(C#N)nc1 + hydrogen chloride, Cl -> N#Cc1ncc(Cl)cn1 + propane, CCC; broken C-C in CC(C)c1cnc(C#N)nc1 436, Cl-H in hydrogen chloride, Cl 431; formed C-Cl in N#Cc1ncc(Cl)cn1 405, C-H in propane, CCC 412; ΔH 867 - 817 = 50 kJ/mol

CC(C)c1cnc(C(=O)O)nc1 + bromine, BrBr -> bromomethane, CBr + CC(Br)c1cnc(C(=O)O)nc1; broken C-C in CC(C)c1cnc(C(=O)O)nc1 321, Br-Br in bromine, BrBr 192; formed C-Br in bromomethane, CBr 294, C-Br in CC(Br)c1cnc(C(=O)O)nc1 237; ΔH 513 - 531 = -18 kJ/mol